## Bond dissociation enthalpies (computed, isolated molecules, 298.15 K, some bonds left out, machine-learned potential, ±2 kJ/mol)

### N#CCCC(Br)Oc1ccccc1

bond	radicals formed	bond dissociation enthalpy (kJ/mol)
C-O	N#CCC[CH]Br + phenoxy radical ([O]c1ccccc1)	285.7
C-Br	N#CCC[CH]Oc1ccccc1 + bromine atom ([Br])	288.1
C-C	[CH2]C#N + [CH2]C(Br)Oc1ccccc1	343.2
C-C	[CH2]CC#N + Br[CH]Oc1ccccc1	380.6
C-H	N#C[CH]CC(Br)Oc1ccccc1 + hydrogen atom ([H])	393.5
C-H	N#CCC[C](Br)Oc1ccccc1 + hydrogen atom ([H])	403.1
C-H	N#CC[CH]C(Br)Oc1ccccc1 + hydrogen atom ([H])	414.2
C-O	N#CCCC([O])Br + phenyl radical ([c]1ccccc1)	425.7
C-H	N#CCCC(Br)Oc1c[c]ccc1 + hydrogen atom ([H])	472.5
C-H	N#CCCC(Br)Oc1[c]cccc1 + hydrogen atom ([H])	472.9
C-H	N#CCCC(Br)Oc1cc[c]cc1 + hydrogen atom ([H])	474.7
C-C	[C]#N + [CH2]CC(Br)Oc1ccccc1	505.6

### N#Cc1ccc(C(Br)CO)cc1

bond	radicals formed	bond dissociation enthalpy (kJ/mol)
C-Br	N#Cc1ccc([CH]CO)cc1 + bromine atom ([Br])	251.7
C-C	N#Cc1ccc([CH]Br)cc1 + [CH2]O	315.6
C-H	N#Cc1ccc([C](Br)CO)cc1 + hydrogen atom ([H])	372.7
C-O	[CH2]C(Br)c1ccc(C#N)cc1 + hydroxyl radical ([OH])	390.5
C-C	N#Cc1cc[c]cc1 + OC[CH]Br	431.4
O-H	N#Cc1ccc(C(Br)C[O])cc1 + hydrogen atom ([H])	448.5
C-H	N#Cc1c[c]c(C(Br)CO)cc1 + hydrogen atom ([H])	474.8
C-H	N#Cc1[c]cc(C(Br)CO)cc1 + hydrogen atom ([H])	480.1
C-C	[C]#N + OCC(Br)c1cc[c]cc1	557.7

### N#Cc1ccc(C(Br)Cc2ccc(Cl)cc2)cc1

bond	radicals formed	bond dissociation enthalpy (kJ/mol)
C-Br	N#Cc1ccc([CH]Cc2ccc(Cl)cc2)cc1 + bromine atom ([Br])	246.1
C-C	N#Cc1ccc([CH]Br)cc1 + [CH2]c1ccc(Cl)cc1	276.2
C-H	N#Cc1ccc(C(Br)[CH]c2ccc(Cl)cc2)cc1 + hydrogen atom ([H])	367.1
C-H	N#Cc1ccc([C](Br)Cc2ccc(Cl)cc2)cc1 + hydrogen atom ([H])	368.0
C-Cl	N#Cc1ccc(C(Br)Cc2cc[c]cc2)cc1 + chlorine atom ([Cl])	405.7
C-C	[CH2]C(Br)c1ccc(C#N)cc1 + Clc1cc[c]cc1	429.3
C-C	N#Cc1cc[c]cc1 + Clc1ccc(C[CH]Br)cc1	431.1
C-H	N#Cc1ccc(C(Br)Cc2[c]cc(Cl)cc2)cc1 + hydrogen atom ([H])	471.8
C-H	N#Cc1c[c]c(C(Br)Cc2ccc(Cl)cc2)cc1 + hydrogen atom ([H])	475.8
C-H	N#Cc1ccc(C(Br)Cc2c[c]c(Cl)cc2)cc1 + hydrogen atom ([H])	479.2
C-H	N#Cc1[c]cc(C(Br)Cc2ccc(Cl)cc2)cc1 + hydrogen atom ([H])	479.4
C-C	[C]#N + Clc1ccc(CC(Br)c2cc[c]cc2)cc1	559.0

### NC(=O)C(Br)CCc1ccccc1

bond	radicals formed	bond dissociation enthalpy (kJ/mol)
C-Br	NC(=O)[CH]CCc1ccccc1 + bromine atom ([Br])	272.1
C-C	[CH2]C(Br)C(N)=O + benzyl radical ([CH2]c1ccccc1)	324.1
C-C	N[C]=O + Br[CH]CCc1ccccc1	357.7
C-C	NC(=O)[CH]Br + [CH2]Cc1ccccc1	359.7
C-H	NC(=O)C(Br)C[CH]c1ccccc1 + hydrogen atom ([H])	372.6
C-H	NC(=O)[C](Br)CCc1ccccc1 + hydrogen atom ([H])	382.4
C-H	NC(=O)C(Br)[CH]Cc1ccccc1 + hydrogen atom ([H])	404.5
C-N	amino radical ([NH2]) + O=[C]C(Br)CCc1ccccc1	418.5
C-C	[CH2]CC(Br)C(N)=O + phenyl radical ([c]1ccccc1)	435.7
C-H	NC(=O)C(Br)CCc1c[c]ccc1 + hydrogen atom ([H])	471.1
C-H	NC(=O)C(Br)CCc1[c]cccc1 + hydrogen atom ([H])	472.4
C-H	NC(=O)C(Br)CCc1cc[c]cc1 + hydrogen atom ([H])	472.5
N-H	[NH]C(=O)C(Br)CCc1ccccc1 + hydrogen atom ([H])	473.1

### NC(=O)C(Br)CO

bond	radicals formed	bond dissociation enthalpy (kJ/mol)
C-Br	NC(=O)[CH]CO + bromine atom ([Br])	275.5
C-C	NC(=O)[CH]Br + [CH2]O	350.0
C-C	N[C]=O + OC[CH]Br	367.4
C-H	NC(=O)[C](Br)CO + hydrogen atom ([H])	390.4
C-O	[CH2]C(Br)C(N)=O + hydroxyl radical ([OH])	398.4
C-N	amino radical ([NH2]) + O=[C]C(Br)CO	431.9
O-H	NC(=O)C(Br)C[O] + hydrogen atom ([H])	454.3
N-H	[NH]C(=O)C(Br)CO + hydrogen atom ([H])	483.7

### NC(=O)C(Br)C[SiH3]

bond	radicals formed	bond dissociation enthalpy (kJ/mol)
C-Br	NC(=O)[CH]C[SiH3] + bromine atom ([Br])	259.1
C-C	NC(=O)[CH]Br + [CH2][SiH3]	343.5
C-C	N[C]=O + [SiH3]C[CH]Br	351.3
C-Si	[CH2]C(Br)C(N)=O + [SiH3]	356.4
C-H	NC(=O)[C](Br)C[SiH3] + hydrogen atom ([H])	374.1
Si-H	NC(=O)C(Br)C[SiH2] + hydrogen atom ([H])	387.5
C-H	NC(=O)C(Br)[CH][SiH3] + hydrogen atom ([H])	408.3
C-N	amino radical ([NH2]) + O=[C]C(Br)C[SiH3]	423.2
N-H	[NH]C(=O)C(Br)C[SiH3] + hydrogen atom ([H])	477.6

### NC(=O)C(Br)Cc1ccc(C(F)(F)F)cc1

bond	radicals formed	bond dissociation enthalpy (kJ/mol)
C-Br	NC(=O)[CH]Cc1ccc(C(F)(F)F)cc1 + bromine atom ([Br])	270.2
C-C	NC(=O)[CH]Br + [CH2]c1ccc(C(F)(F)F)cc1	305.8
C-C	N[C]=O + FC(F)(F)c1ccc(C[CH]Br)cc1	361.2
C-H	NC(=O)C(Br)[CH]c1ccc(C(F)(F)F)cc1 + hydrogen atom ([H])	371.7
C-H	NC(=O)[C](Br)Cc1ccc(C(F)(F)F)cc1 + hydrogen atom ([H])	382.1
C-N	amino radical ([NH2]) + O=[C]C(Br)Cc1ccc(C(F)(F)F)cc1	423.1
C-C	[CH2]C(Br)C(N)=O + FC(F)(F)c1cc[c]cc1	430.8
C-C	NC(=O)C(Br)Cc1cc[c]cc1 + F[C](F)F	463.8
C-H	NC(=O)C(Br)Cc1[c]cc(C(F)(F)F)cc1 + hydrogen atom ([H])	474.2
C-H	NC(=O)C(Br)Cc1c[c]c(C(F)(F)F)cc1 + hydrogen atom ([H])	477.2
N-H	[NH]C(=O)C(Br)Cc1ccc(C(F)(F)F)cc1 + hydrogen atom ([H])	478.6
C-F	NC(=O)C(Br)Cc1ccc([C](F)F)cc1 + fluorine atom ([F])	499.5

### NC(Br)Cc1cccs1

bond	radicals formed	bond dissociation enthalpy (kJ/mol)
C-Br	N[CH]Cc1cccs1 + bromine atom ([Br])	286.0
C-C	N[CH]Br + [CH2]c1cccs1	311.3
C-H	NC(Br)[CH]c1cccs1 + hydrogen atom ([H])	356.3
C-N	amino radical ([NH2]) + Br[CH]Cc1cccs1	383.4
C-H	N[C](Br)Cc1cccs1 + hydrogen atom ([H])	398.8
N-H	[NH]C(Br)Cc1cccs1 + hydrogen atom ([H])	435.7
C-H	NC(Br)Cc1[c]ccs1 + hydrogen atom ([H])	483.1
C-H	NC(Br)Cc1c[c]cs1 + hydrogen atom ([H])	483.4
C-H	NC(Br)Cc1cc[c]s1 + hydrogen atom ([H])	492.0